**Geometry (computed, isolated molecules, Å, at the energy minimum)**

42
C14H23NO4
C -1.99 -0.17 -1.53
C 4.20 1.46 2.37
C 1.46 1.06 1.22
C -2.83 -1.14 0.51
O 4.38 0.27 2.21
O -3.11 -2.16 -2.46
H 1.19 3.02 2.11
H -2.19 -3.40 -5.39
C -3.98 -1.15 -0.49
C -2.51 -3.45 -4.35
C 3.20 2.30 1.64
H -1.74 -1.50 -3.86
H -4.66 -0.32 -0.25
C 5.80 1.43 4.07
H 5.29 0.63 4.61
H -3.13 -1.01 1.54
C 0.10 1.17 0.58
H -3.45 -3.99 -4.30
C -3.32 -0.90 -1.85
H -1.87 0.77 -2.05
H 2.29 2.34 -0.34
H -3.43 -1.49 -4.38
C -1.98 0.01 -0.01
H 6.57 0.99 3.43
H -2.45 0.96 0.24
H -4.56 -2.07 -0.50
C -2.68 -2.05 -3.80
H -0.25 -0.81 0.91
H 3.57 3.31 1.55
O -0.31 2.23 0.12
H 1.67 0.06 1.58
H -3.97 -0.30 -2.50
H 1.74 1.84 3.33
H 6.24 2.14 4.77
C 1.79 2.13 2.28
H -2.26 -2.08 0.43
C 2.64 1.60 0.38
H -1.17 -0.83 -1.82
H -1.76 -3.99 -3.78
N -0.65 0.05 0.58
H 3.29 0.87 -0.09
O 4.87 2.18 3.29
SMILES: CCO[C@H]1CC[C@@H](NC(=O)[C@@H]2C[C@@H](C(=O)OC)C2)C1

37
C14H18N2O3
H 1.53 -4.13 -0.55
H 2.51 2.84 -2.90
O 1.63 5.23 -2.77
C 0.45 2.13 -0.30
C -0.19 -2.83 -0.45
C 0.27 4.44 -0.94
H 0.74 -2.40 2.72
O -3.88 0.26 0.31
C -0.06 -1.02 1.31
C -2.15 -1.30 -0.09
C 1.21 4.23 -1.94
H 1.83 0.94 -1.44
C -0.11 3.39 -0.12
H 0.58 -4.28 0.93
H -4.46 0.59 1.00
H -2.75 -2.03 -0.66
C 1.78 2.97 -2.12
C -3.09 -0.67 0.90
H -0.17 5.43 -0.80
H 0.18 -2.17 -1.24
C 1.13 -1.75 1.93
H -0.64 -0.51 2.09
H -1.83 -0.55 -0.80
H 2.36 -1.92 0.18
C 1.40 1.92 -1.31
C 1.90 -2.58 0.91
H 1.18 6.04 -2.54
C -0.97 -2.01 0.57
H -0.84 3.52 0.67
H -1.37 -2.68 1.33
H 2.71 -3.12 1.42
O -3.19 -0.95 2.06
H -0.87 -3.54 -0.93
H 1.79 -1.02 2.41
N 0.44 -0.02 0.37
N -0.01 1.12 0.59
C 0.97 -3.56 0.20
SMILES: O=C(O)C[C@H]1CCCC[C@H]1/N=N/c1ccc(O)cc1

45
C18H23O2PS
C -0.79 -1.11 0.14
C -2.82 -2.02 -1.09
C -1.78 0.26 -1.52
H -2.60 1.68 1.14
H 1.51 -3.00 3.39
O -3.86 1.40 -1.10
H 3.53 1.21 1.95
H -2.79 -0.38 0.26
P 2.61 1.12 -0.34
H 3.88 -0.48 -1.63
C -3.57 3.01 -3.15
C 0.84 -2.25 1.49
C 1.47 -0.19 0.28
H -4.57 2.60 -3.27
H 2.30 2.47 1.64
H 0.15 1.25 -1.86
C 3.15 1.92 1.22
H -2.19 -2.49 -1.85
C -1.57 1.95 1.37
H 2.05 -3.95 2.02
H -3.05 -2.77 -0.34
H 4.84 0.91 -1.17
H -1.54 -0.23 -2.47
H -3.76 -1.73 -1.56
H -3.57 3.71 -2.32
C 1.21 -3.38 2.41
H 0.36 -4.05 2.55
O -2.63 1.96 -2.89
C -2.13 -0.82 -0.49
H -1.06 1.12 1.85
H -3.23 3.48 -4.06
H 4.56 -0.39 0.00
C 4.12 0.18 -0.81
C 4.13 -1.56 2.35
C 1.79 -1.26 1.15
S -0.68 2.49 -0.10
C -0.47 0.94 -1.03
H -1.57 2.80 2.05
H 5.06 -1.69 2.84
C -2.88 1.25 -1.79
H 3.93 2.64 0.98
C -0.44 -2.17 0.97
H -1.17 -2.93 1.22
C 0.16 -0.14 -0.19
C 3.08 -1.39 1.76
SMILES: C#Cc1c(C)cc2c(c1P(C)C)[C@H](SC)[C@H](C(=O)OC)[C@H]2C